## Conformers, calculated (gas phase, atoms numbered as in the SMILES, hydrogens last, ±0.004 eV)

### C/N=C(\CCl)CC(=O)O

conformer,shape,ΔE (eV)
1,N2-C3-C4-Cl5 -87°; N2-C3-C6-C7 3°; C3-C6-C7-O8 179°; C6-C7-O9-H17 0°; hydrogen bond O9-H···N2 1.71 Å,0.000
2,N2-C3-C4-Cl5 96°; N2-C3-C6-C7 113°; C3-C6-C7-O8 7°; C6-C7-O9-H17 -180°,0.007
3,N2-C3-C4-Cl5 97°; N2-C3-C6-C7 99°; C3-C6-C7-O8 -152°; C6-C7-O9-H17 179°,0.082
4,N2-C3-C4-Cl5 83°; N2-C3-C6-C7 -132°; C3-C6-C7-O8 -86°; C6-C7-O9-H17 -177°,0.097
5,N2-C3-C4-Cl5 -84°; N2-C3-C6-C7 124°; C3-C6-C7-O8 -96°; C6-C7-O9-H17 -176°,0.122

17
C/N=C(\CCl)CC(=O)O conformer 1, 0.000 eV
C 0.703 0.431 2.094
N 0.720 0.371 0.641
C -0.297 -0.025 -0.012
C -1.603 -0.442 0.618
Cl -1.531 -2.178 1.035
C -0.265 -0.125 -1.512
C 1.017 0.180 -2.287
O 1.023 0.076 -3.483
O 2.084 0.561 -1.596
H 0.334 1.406 2.414
H 1.723 0.329 2.451
H 0.095 -0.351 2.547
H -2.426 -0.319 -0.079
H -1.813 0.105 1.530
H -1.034 0.530 -1.926
H -0.568 -1.136 -1.795
H 1.837 0.586 -0.638

17
C/N=C(\CCl)CC(=O)O conformer 2, 0.007 eV
C -1.506 -2.102 0.374
N -1.249 -0.844 -0.314
C -0.107 -0.297 -0.204
C 1.046 -0.826 0.608
Cl 2.136 -1.763 -0.467
C 0.141 0.969 -0.973
C 0.317 2.164 -0.075
O 0.394 2.139 1.126
O 0.390 3.303 -0.788
H -0.664 -2.795 0.328
H -1.750 -1.912 1.420
H -2.367 -2.574 -0.088
H 1.630 -0.017 1.030
H 0.725 -1.494 1.398
H -0.691 1.153 -1.648
H 1.046 0.877 -1.580
H 0.509 4.018 -0.150

17
C/N=C(\CCl)CC(=O)O conformer 3, 0.082 eV
C -2.296 -0.843 -0.540
N -1.277 -0.566 0.462
C -0.301 0.193 0.172
C -0.069 0.861 -1.159
Cl -0.695 2.539 -1.089
C 0.708 0.482 1.253
C 1.961 -0.355 1.180
O 2.647 -0.645 2.120
O 2.261 -0.736 -0.083
H -3.198 -1.166 -0.028
H -2.541 0.020 -1.161
H -1.968 -1.661 -1.183
H 0.990 0.928 -1.381
H -0.582 0.361 -1.972
H 1.022 1.528 1.200
H 0.263 0.310 2.228
H 3.077 -1.250 -0.021

17
C/N=C(\CCl)CC(=O)O conformer 4, 0.097 eV
C 1.512 -1.223 1.689
N 0.372 -0.333 1.509
C 0.203 0.218 0.377
C 1.100 0.036 -0.823
Cl 0.654 -1.469 -1.688
C -0.974 1.152 0.211
C -1.755 0.848 -1.041
O -1.496 1.282 -2.134
O -2.775 0.004 -0.810
H 1.525 -2.017 0.942
H 2.453 -0.674 1.626
H 1.449 -1.670 2.676
H 0.980 0.845 -1.537
H 2.141 -0.064 -0.534
H -0.606 2.173 0.110
H -1.601 1.066 1.093
H -3.182 -0.174 -1.668

### C[C@H]1CCC[C@H](C(F)(F)F)N1

conformer,shape,ΔE (eV)
1,C5-C6-C7-F8 -177°; C1 on C2 axial; C7 on C6 equatorial,0.000
2,C5-C6-C7-F8 55°; C1 on C2 equatorial; C7 on C6 axial,0.042
3,C5-C6-C7-F8 -62°,0.117
4,C5-C6-C7-F8 60°,0.191
5,C5-C6-C7-F8 -60°,0.218

### C[C@H]1CCC[C@@H](C(F)(F)F)N1

conformer,shape,ΔE (eV)
1,C5-C6-C7-F8 56°; C1 on C2 equatorial; C7 on C6 equatorial,0.000
2,C5-C6-C7-F8 -52°; C1 on C2 equatorial; C7 on C6 equatorial,0.053
3,C5-C6-C7-F8 -70°; C1 on C2 axial; C7 on C6 axial,0.240

### O=S(=O)(Nc1cnn[nH]1)c1cc2ncncc2[nH]1

conformer,shape,ΔE (eV)
1,O1-S2-N4-C5 176°; S2-N4-C5-C6 -115°; O1-S2-C10-C11 -26°,0.000
2,O1-S2-N4-C5 178°; S2-N4-C5-C6 -126°; O1-S2-C10-C11 167°,0.020
3,O1-S2-N4-C5 -52°; S2-N4-C5-C6 -128°; O1-S2-C10-C11 31°,0.020
4,O1-S2-N4-C5 173°; S2-N4-C5-C6 -73°; O1-S2-C10-C11 40°,0.137
5,O1-S2-N4-C5 172°; S2-N4-C5-C6 -76°; O1-S2-C10-C11 40°,0.138

### O=C(/C=C\[C@H](O)c1ccccc1)C1CCC1

conformer,shape,ΔE (eV)
1,O1-C2-C3-C4 22°; C3-C4-C5-O6 -73°; C4-C5-O6-H20 70°; C4-C5-C7-C8 -62°; O1-C2-C13-C14 1°; hydrogen bond O6-H···O1 1.97 Å,0.000
2,O1-C2-C3-C4 19°; C3-C4-C5-O6 -72°; C4-C5-O6-H20 71°; C4-C5-C7-C8 113°; O1-C2-C13-C14 -113°; hydrogen bond O6-H···O1 1.96 Å,0.002
3,O1-C2-C3-C4 -38°; C3-C4-C5-O6 67°; C4-C5-O6-H20 -56°; C4-C5-C7-C8 -56°; O1-C2-C13-C14 104°; hydrogen bond O6-H···O1 1.86 Å,0.012
4,O1-C2-C3-C4 -11°; C3-C4-C5-O6 -146°; C4-C5-O6-H20 -174°; C4-C5-C7-C8 75°; O1-C2-C13-C14 -1°,0.038
5,O1-C2-C3-C4 -16°; C3-C4-C5-O6 -140°; C4-C5-O6-H20 -176°; C4-C5-C7-C8 -96°; O1-C2-C13-C14 114°,0.041

### C#Cc1ccc(S(=O)(=O)N[C@H](O)c2nc(C#N)nnc2Cl)o1

conformer,shape,ΔE (eV)
1,C5-C6-S7-O8 12°; C6-S7-N10-C11 -68°; S7-N10-C11-O12 -151°; N10-C11-O12-H28 64°; N10-C11-C13-N14 17°,0.000
2,C5-C6-S7-O8 -2°; C6-S7-N10-C11 104°; S7-N10-C11-O12 60°; N10-C11-O12-H28 -72°; N10-C11-C13-N14 110°; hydrogen bond O12-H···O9 2.23 Å,0.059
3,C5-C6-S7-O8 7°; C6-S7-N10-C11 -59°; S7-N10-C11-O12 -150°; N10-C11-O12-H28 59°; N10-C11-C13-N14 -116°,0.077
4,C5-C6-S7-O8 -1°; C6-S7-N10-C11 -80°; S7-N10-C11-O12 -145°; N10-C11-O12-H28 63°; N10-C11-C13-N14 -128°,0.125